**Isomers (calculated, gas phase, 298.15 K)**

C17H28N4O3 (±0.3 kcal/mol)

isomer	ΔH relative to the lowest isomer listed (kcal/mol)
CC(C)[C@@H]1CC[C@H](N(C)CC(=O)c2nnon2)C[C@@H]2COCC[C@H]21	0.0
CC(C)[C@@H]1CC[C@@H](N(C)CC(=O)c2nnon2)C[C@@H]2COCC[C@@H]21	1.9
CC(C)[C@@H]1CC[C@@H](N(C)CC(=O)c2nnon2)C[C@@H]2COCC[C@H]21	2.7
CC(C)[C@@H]1CC[C@@H](N(C)CC(=O)c2nnon2)C[C@H]2COCC[C@@H]21	4.2

C14H9F3O (±0.3 kcal/mol)

isomer	ΔH relative to the lowest isomer listed (kcal/mol)
C#CC(=O)/C(=C/C=C)c1ccc(C(F)(F)F)cc1	0.0
C#CC(=O)/C(=C\C=C)c1ccc(C(F)(F)F)cc1	3.6

C14H24O2 (±0.3 kcal/mol)

isomer	ΔH relative to the lowest isomer listed (kcal/mol)
C1CO[C@@H]2C[C@@H]3CCOC[C@H]3CCC[C@H]2C1	0.0
C1CO[C@@H]2C[C@H]3CCOC[C@@H]3CCC[C@@H]2C1	0.5
C1CO[C@@H]2C[C@@H]3CCOC[C@@H]3CCC[C@@H]2C1	1.8
C1CO[C@@H]2C[C@@H]3CCOC[C@@H]3CCC[C@H]2C1	4.4

C21H30BrNS (±0.3 kcal/mol)

isomer	ΔH relative to the lowest isomer listed (kcal/mol)
CS[C@@H]1C[C@@H]2[C@H]3CCCC[C@@]3(C)C[C@@]21NCc1ccc(Br)c(C)c1	0.0
CS[C@@H]1C[C@@H]2[C@H]3CCCC[C@]3(C)C[C@@]21NCc1ccc(Br)c(C)c1	1.7
CS[C@@H]1C[C@@H]2[C@@H]3CCCC[C@@]3(C)C[C@@]21NCc1ccc(Br)c(C)c1	5.9

C17H27BO2 (±0.9 kcal/mol)

isomer	ΔH relative to the lowest isomer listed (kcal/mol)
CC(C)(CCC1CCCCC1)c1ccccc1B(O)O	0.0
OB(O)c1cccc(CCCC2CCCCCCC2)c1	6.2

C13H9NO2S (±0.7 kcal/mol)

isomer	ΔH relative to the lowest isomer listed (kcal/mol)
COC(=O)c1ccc(-c2ccc(C#N)cc2)s1	0.0
CC#Cc1ccc(-c2ccc([N+](=O)[O-])cc2)s1	94.8
O=[N+]([O-])c1ccc(C=C=Cc2cccs2)cc1	96.8
O=[N+]([O-])c1ccc(C#CCc2cccs2)cc1	101.9
O=[N+]([O-])c1ccc([C@@H]2C=C2c2cccs2)cc1	114.0
O=[N+]([O-])c1ccc(C2=C[C@@H]2c2cccs2)cc1	115.7

C10H14N2OS (±0.6 kcal/mol)

isomer	ΔH relative to the lowest isomer listed (kcal/mol)
CSCNC(=O)Cc1ccc(N)cc1	0.0
CN(Cc1ccc(N)cc1)C(=O)CS	7.7
CSCC(=O)N(C)Cc1ccncc1	15.3
NCCC(=S)OCc1ccc(N)cc1	21.8
CN(C)CSC(=O)Cc1ccncc1	23.5
CN(/C=C/[S@@](C)=O)Cc1ccncc1	53.8

C4H7FOSi (±0.3 kcal/mol)

isomer	ΔH relative to the lowest isomer listed (kcal/mol)
CC#C[SiH2]OCF	0.0
C#CC[SiH2]OCF	8.9